Isomers of C8H6ClNO (computed, isolated molecules, 298.15 K, from a machine-learned potential, ±0.02 eV)

| isomer | ΔH relative to the lowest isomer listed (eV) |
| --- | --- |
| O=Cc1ncccc1/C=C/Cl | 1.039 |
| COc1ccc(Cl)c(C#N)c1 | 0.795 |
| COc1ccc(C#N)cc1Cl | 0.781 |
| N#Cc1cccc(OCCl)c1 | 0.689 |
| N#Cc1cccc(CO)c1Cl | 0.502 |
| Oc1c[nH]c2cc(Cl)ccc12 | 0.169 |
| O=C=NCc1ccc(Cl)cc1 | 0.105 |
| Oc1cccc2cc(Cl)[nH]c12 | 0.000 |